Conformers, calculated (gas phase, atoms numbered as in the SMILES, hydrogens last, ±0.4 kJ/mol):

C[C@H]1[C@H](N(C)C)[C@H](C(N)=O)NC[C@@H]1B(O)O

conformer,shape,relative energy (kJ/mol)
1,C2-C3-N4-C5 -151°; C3-C7-C8-N9 41°; C7-C8-N9-H29 -179°; C12-C13-B14-O15 167°; C13-B14-O15-H35 2°; C1 on C2 axial; N4 on C3 axial; C8 on C7 equatorial; B14 on C13 axial; hydrogen bond O16-H···N11 2.12 Å,0.0
2,C2-C3-N4-C5 78°; C3-C7-C8-N9 -111°; C7-C8-N9-H29 21°; C12-C13-B14-O15 7°; C13-B14-O15-H35 174°; C1 on C2 axial; N4 on C3 axial; C8 on C7 equatorial; B14 on C13 axial,13.8
3,C2-C3-N4-C5 144°; C3-C7-C8-N9 -137°; C7-C8-N9-H29 -170°; C12-C13-B14-O15 -48°; C13-B14-O15-H35 -178°,14.6

C[C@H]1[C@@H](N(C)C)[C@H](C(N)=O)NC[C@H]1B(O)O

conformer,shape,relative energy (kJ/mol)
1,C2-C3-N4-C5 101°; C3-C7-C8-N9 139°; C7-C8-N9-H29 167°; C12-C13-B14-O15 172°; C13-B14-O15-H35 -2°; C1 on C2 axial; N4 on C3 equatorial; C8 on C7 equatorial; B14 on C13 equatorial,0.0
2,C2-C3-N4-C5 -67°; C3-C7-C8-N9 111°; C7-C8-N9-H29 -14°; C12-C13-B14-O15 178°; C13-B14-O15-H35 0°; C1 on C2 axial; N4 on C3 equatorial; C8 on C7 equatorial; B14 on C13 equatorial,11.8
3,C2-C3-N4-C5 107°; C3-C7-C8-N9 158°; C7-C8-N9-H29 21°; C12-C13-B14-O15 -177°; C13-B14-O15-H35 -179°; C1 on C2 axial; N4 on C3 equatorial; C8 on C7 equatorial; B14 on C13 equatorial,11.9
4,C2-C3-N4-C5 103°; C3-C7-C8-N9 145°; C7-C8-N9-H29 166°; C12-C13-B14-O15 -3°; C13-B14-O15-H35 -179°; C1 on C2 axial; N4 on C3 equatorial; C8 on C7 equatorial; B14 on C13 equatorial,12.2
5,C2-C3-N4-C5 -54°; C3-C7-C8-N9 -61°; C7-C8-N9-H29 31°; C12-C13-B14-O15 -10°; C13-B14-O15-H35 -178°; C1 on C2 axial; N4 on C3 equatorial; C8 on C7 equatorial; B14 on C13 equatorial,21.0

C[C@H]1[C@H](Br)[C@H](C(F)F)[C@@H](OC(F)(F)F)[C@H]1CN[Si](C)(C)C

conformer,shape,relative energy (kJ/mol)
1,C3-C5-C6-F7 -62°; C5-C9-O10-C11 -146°; C9-O10-C11-F12 65°; C9-C15-C16-N17 53°; C15-C16-N17-Si18 153°,0.0
2,C3-C5-C6-F7 -176°; C5-C9-O10-C11 -97°; C9-O10-C11-F12 57°; C9-C15-C16-N17 -55°; C15-C16-N17-Si18 -71°,4.1
3,C3-C5-C6-F7 -171°; C5-C9-O10-C11 -151°; C9-O10-C11-F12 -178°; C9-C15-C16-N17 61°; C15-C16-N17-Si18 -143°,10.9
4,C3-C5-C6-F7 -173°; C5-C9-O10-C11 -103°; C9-O10-C11-F12 -63°; C9-C15-C16-N17 -165°; C15-C16-N17-Si18 74°,11.7
5,C3-C5-C6-F7 -77°; C5-C9-O10-C11 -98°; C9-O10-C11-F12 178°; C9-C15-C16-N17 -59°; C15-C16-N17-Si18 -66°,12.2

C[C@H]1[C@@H](Br)[C@H](C(F)F)[C@@H](OC(F)(F)F)[C@H]1CN[Si](C)(C)C

conformer,shape,relative energy (kJ/mol)
1,C3-C5-C6-F7 179°; C5-C9-O10-C11 -93°; C9-O10-C11-F12 64°; C9-C15-C16-N17 -56°; C15-C16-N17-Si18 -71°,0.0
2,C3-C5-C6-F7 179°; C5-C9-O10-C11 -98°; C9-O10-C11-F12 61°; C9-C15-C16-N17 -60°; C15-C16-N17-Si18 -91°,0.2
3,C3-C5-C6-F7 -61°; C5-C9-O10-C11 -94°; C9-O10-C11-F12 -64°; C9-C15-C16-N17 -177°; C15-C16-N17-Si18 -156°,4.6
4,C3-C5-C6-F7 -62°; C5-C9-O10-C11 -89°; C9-O10-C11-F12 67°; C9-C15-C16-N17 -176°; C15-C16-N17-Si18 66°,5.2
5,C3-C5-C6-F7 -179°; C5-C9-O10-C11 -79°; C9-O10-C11-F12 -167°; C9-C15-C16-N17 -64°; C15-C16-N17-Si18 142°,5.2